## Conformers of C=CCC[C@H](C)C#N, calculated (isolated molecules, atoms numbered as in the SMILES, hydrogens last, machine-learned potential, ±0.1 kcal/mol)

conformer	shape	relative energy (kcal/mol)
1	C1-C2-C3-C4 -117°; C2-C3-C4-C5 63°; C3-C4-C5-C6 -177°	0.00
2	C1-C2-C3-C4 -116°; C2-C3-C4-C5 -179°; C3-C4-C5-C6 -177°	0.69
3	C1-C2-C3-C4 120°; C2-C3-C4-C5 -60°; C3-C4-C5-C6 -62°	0.88
4	C1-C2-C3-C4 2°; C2-C3-C4-C5 179°; C3-C4-C5-C6 -177°	0.95
5	C1-C2-C3-C4 109°; C2-C3-C4-C5 59°; C3-C4-C5-C6 179°	1.01

19
C=CCC[C@H](C)C#N conformer 1, 0.00 kcal/mol
C -1.9614 1.7404 -0.8964
C -1.5212 1.3171 0.2876
C -0.0887 1.3566 0.7208
C 0.4783 -0.0404 0.9748
C 0.5018 -0.9267 -0.2743
C 1.0105 -2.3334 0.0345
C 1.3288 -0.3024 -1.3142
N 1.9948 0.1988 -2.1162
H -3.0065 1.6801 -1.1638
H -1.2822 2.1638 -1.6250
H -2.2286 0.8931 0.9942
H 0.5104 1.8646 -0.0370
H -0.0005 1.9355 1.6424
H 1.4925 0.0381 1.3701
H -0.1228 -0.5525 1.7297
H -0.5104 -0.9849 -0.6794
H 0.3649 -2.7978 0.7778
H 2.0233 -2.2946 0.4321
H 1.0169 -2.9553 -0.8577

19
C=CCC[C@H](C)C#N conformer 2, 0.69 kcal/mol
C 2.6372 2.0808 0.2712
C 1.6267 1.4526 0.8693
C 1.0845 0.1256 0.4417
C -0.3593 0.2297 -0.0424
C -0.9527 -1.1135 -0.4769
C -2.3677 -0.9594 -1.0327
C -0.9536 -2.0561 0.6490
N -0.9647 -2.7795 1.5513
H 2.9867 3.0428 0.6163
H 3.1449 1.6418 -0.5779
H 1.1411 1.9209 1.7192
H 1.7099 -0.2846 -0.3544
H 1.1269 -0.5752 1.2797
H -0.9876 0.6558 0.7432
H -0.4102 0.9082 -0.8961
H -0.3090 -1.5459 -1.2468
H -2.3513 -0.2856 -1.8873
H -3.0290 -0.5415 -0.2754
H -2.7728 -1.9171 -1.3511

19
C=CCC[C@H](C)C#N conformer 3, 0.88 kcal/mol
C 1.4682 -2.1583 -0.4223
C 0.8645 -1.2567 -1.1950
C -0.5619 -0.8281 -1.0493
C -0.6946 0.6726 -0.7835
C 0.0154 1.1224 0.5000
C -0.5591 0.4744 1.7595
C -0.0615 2.5833 0.6092
N -0.1395 3.7343 0.6923
H 2.5042 -2.4249 -0.5721
H 0.9350 -2.6604 0.3748
H 1.4323 -0.7743 -1.9846
H -1.0397 -1.4032 -0.2553
H -1.1045 -1.0526 -1.9702
H -1.7496 0.9438 -0.7157
H -0.2784 1.2263 -1.6270
H 1.0743 0.8669 0.4232
H -1.6319 0.6537 1.8236
H -0.3844 -0.5987 1.7400
H -0.0888 0.8798 2.6525

19
C=CCC[C@H](C)C#N conformer 4, 0.95 kcal/mol
C 1.4133 2.3325 1.1650
C 0.5084 2.4110 0.1904
C -0.2537 1.2643 -0.4026
C 0.0404 -0.0882 0.2230
C -0.7729 -1.2280 -0.3971
C -0.5156 -2.5580 0.3101
C -0.4662 -1.3531 -1.8279
N -0.2020 -1.4532 -2.9496
H 1.9153 3.2181 1.5246
H 1.6834 1.3936 1.6278
H 0.2873 3.3841 -0.2336
H -1.3243 1.4775 -0.3197
H -0.0456 1.2238 -1.4756
H 1.1023 -0.3248 0.1279
H -0.1890 -0.0640 1.2903
H -1.8351 -0.9821 -0.3253
H -0.7842 -2.4688 1.3612
H 0.5382 -2.8237 0.2438
H -1.1001 -3.3610 -0.1327